## Computed geometry (gas phase, Å, at the energy minimum)

### O=S(=O)(c1[nH]c(C(F)F)c2c1CC2)[C@H]1C[C@H]2CC[C@@H](OCS)[C@H]2C1, C16H21F2NO3S2

45
C16H21F2NO3S2
H 0.45 2.02 -2.65
H 1.92 -2.51 3.76
C 2.34 1.09 2.76
C -1.77 -0.34 -2.34
H -0.79 -0.07 2.28
C 2.12 -0.60 -0.19
H 3.23 1.11 3.38
C 2.29 0.37 0.76
O -1.13 0.50 0.40
H -1.89 1.83 -2.51
H -0.40 -1.41 -1.07
O 3.14 0.42 -2.32
C -1.46 0.61 1.76
H -2.10 2.24 -0.16
C 2.53 1.75 1.34
C -2.97 -0.77 -1.47
H -2.68 -1.58 -0.81
F 0.11 -2.71 2.96
H -2.36 2.78 2.23
C -2.00 1.20 -0.49
H -0.43 -2.06 -2.72
F 1.84 -3.84 2.27
C -0.48 -1.15 -2.13
C 1.47 -2.64 2.78
C 2.10 -0.22 2.02
S 2.23 -0.61 -1.93
S -1.16 2.25 2.50
C 1.82 -1.55 1.84
H 1.50 1.47 3.33
H 3.51 2.17 1.15
H 1.78 -2.66 0.03
H -3.81 -1.12 -2.06
C -3.33 0.48 -0.65
H -2.49 0.33 1.96
H 0.56 1.42 -1.00
H 1.76 2.49 1.09
O 2.45 -1.98 -2.31
H -3.82 0.24 0.29
C 0.14 1.22 -1.98
H -2.02 -0.35 -3.40
H 0.76 -0.13 -3.59
H -4.01 1.12 -1.21
C 0.61 -0.15 -2.50
N 1.82 -1.76 0.48
C -1.39 1.09 -1.89

Rotational constants (GHz): 0.228, 0.207, 0.162

### O=S(=O)(c1c(O)ncc(Cl)c1Cl)[C@H]1CC[C@H]2OCCC[C@@H]2C1, C14H17Cl2NO4S

39
C14H17Cl2NO4S
H 0.95 -3.42 3.17
C 1.09 3.01 -2.40
H 0.69 -3.63 1.43
C -0.20 -1.02 0.97
C -1.09 -3.23 2.54
H -0.91 2.18 -0.20
H -1.93 -0.82 2.23
C 0.70 -1.57 2.07
C -2.57 -0.86 0.18
H 1.02 0.71 0.54
H -3.04 0.99 -0.86
H 0.52 -1.00 2.99
O -0.01 3.71 -2.64
H 1.75 -1.42 1.81
C -2.42 0.65 -0.03
C 2.31 0.99 -1.87
O -0.34 -0.61 -2.21
Cl 5.04 1.08 -1.73
Cl 2.47 -0.66 -1.47
H -2.76 1.17 0.87
S -0.49 0.78 -1.95
H -1.35 -4.28 2.62
C -0.97 1.09 -0.25
C -1.66 -1.33 1.29
C 3.36 3.11 -2.24
C 3.48 1.75 -1.97
H -2.32 -1.40 -0.73
H 0.04 -1.54 0.03
O -1.86 -2.72 1.46
H -1.39 -2.73 3.47
H -3.60 -1.09 0.43
H -0.76 3.10 -2.77
C -0.02 0.48 0.78
H -0.23 0.98 1.73
O -1.41 1.53 -2.77
N 2.21 3.72 -2.45
C 1.08 1.62 -2.09
C 0.39 -3.04 2.31
H 4.25 3.72 -2.30

Rotational constants (GHz): 0.366, 0.170, 0.129

### O=S(=O)(c1c[nH]c2c1CC2)[C@H]1CC[C@H]2CCSCC[C@H]21, C15H21NO2S2

41
C15H21NO2S2
H 3.09 -2.16 1.30
H -1.39 -1.08 -1.72
O 1.16 2.52 -1.42
O 2.87 2.08 0.34
C 1.60 -0.24 -2.39
C 2.68 -1.03 -0.58
H 1.06 0.34 -3.11
H -1.09 -0.05 2.43
H -4.14 -1.73 1.19
H -0.78 1.37 -1.56
C 0.45 1.29 0.81
H -1.45 2.15 3.16
S -3.65 -0.95 -0.93
H -0.37 3.28 0.64
H -2.25 1.64 -0.64
H -2.41 0.02 -2.62
S 1.71 1.67 -0.40
C 2.03 0.12 -1.12
H 1.82 -2.02 -3.50
H 2.99 -3.92 -0.46
H -3.41 -0.05 2.62
C -1.49 0.89 -0.88
H -0.42 -0.59 0.24
N 1.99 -1.54 -2.64
C 2.63 -1.99 -1.52
C -1.46 2.04 2.08
C 3.54 -1.87 0.35
H 4.45 -3.22 -1.21
C -1.59 0.56 1.67
H -2.32 2.61 1.71
H 0.52 3.03 2.13
C -3.04 0.09 1.60
H -3.67 0.87 1.15
H -2.41 -1.88 0.91
H 1.01 0.74 1.57
C -0.16 2.56 1.43
C -3.26 -1.21 0.81
H 4.54 -1.48 0.53
C 3.48 -2.99 -0.77
C -2.12 -0.28 -1.62
C -0.75 0.44 0.39

Rotational constants (GHz): 0.402, 0.227, 0.184

### O=S(=O)(c1c[nH]c2c1CC2)[C@H]1CC[C@H]2CCSCC[C@@H]21, C15H21NO2S2

41
C15H21NO2S2
C 1.31 -1.11 -1.29
H -0.56 -1.99 -1.87
H -0.95 0.26 2.50
C -2.25 0.06 -1.67
C 2.72 1.79 0.57
S 0.57 2.39 -1.04
C 1.33 0.04 -2.30
O 1.55 3.09 -1.82
H -3.08 -1.95 -1.65
C 1.82 1.03 2.44
H -0.37 1.33 -2.79
H 1.85 -1.99 -1.64
H -0.05 -1.46 1.08
H 3.94 1.16 2.18
H -2.65 1.06 -1.49
S -3.08 -1.36 0.64
H 0.99 -0.36 3.96
C 0.79 1.36 1.63
H -4.24 -0.68 -1.30
C 0.12 0.90 -1.91
H -0.90 0.38 -0.07
C -0.25 1.07 2.70
C -0.38 -2.12 0.27
H 1.77 -0.78 -0.35
H 3.49 2.06 -0.12
C -0.84 0.01 -1.09
C -3.21 -1.00 -1.13
O -0.66 3.04 -0.67
H -2.20 -0.07 -2.76
H -1.81 -3.12 1.54
N 3.01 1.29 1.82
H 1.16 -0.35 -3.31
H 1.08 1.33 4.51
H 0.29 -2.99 0.29
C 0.97 0.68 3.65
C 1.34 1.85 0.42
C -1.79 -2.63 0.56
C -0.18 -1.38 -1.04
H -0.80 1.94 3.05
H -2.09 -3.36 -0.18
H 2.26 0.60 -2.32

Rotational constants (GHz): 0.407, 0.268, 0.216

### O=S(=O)(c1c[nH]c2c1CC2)[C@H]1CC[C@@H]2CCSCC[C@H]21, C15H21NO2S2

41
C15H21NO2S2
O 1.24 -1.99 0.56
H -3.22 -2.56 2.53
H 0.73 0.72 -1.63
C -0.09 0.18 -1.16
H 3.03 -0.15 -2.91
C -3.15 -1.80 1.74
C -2.38 0.09 -0.43
H -4.10 1.16 -1.15
H 5.94 -0.04 -2.00
H 5.04 1.32 -2.73
C -0.06 0.28 0.37
C 5.00 0.51 -2.00
S 1.26 -0.67 1.11
H -1.17 -1.41 2.48
H -1.80 0.56 -2.49
C 2.68 0.14 0.54
C -1.69 -1.43 1.52
H -0.04 -0.86 -1.46
H -3.41 1.81 0.33
C 3.72 -0.42 -2.11
H -2.64 -0.91 -0.80
H -5.10 -0.72 0.03
C 4.45 0.86 -0.64
N 4.52 1.44 0.60
C -3.67 0.88 -0.19
C 3.43 1.00 1.32
H -1.47 1.84 -1.32
C -4.74 0.14 0.60
H 5.22 2.07 0.95
C 3.36 0.07 -0.72
C -1.47 0.75 -1.47
H -3.59 -2.25 0.85
H -1.80 0.69 1.57
C -1.51 -0.07 0.84
H -1.22 -2.21 0.93
S -4.26 -0.46 2.24
H 3.25 1.32 2.33
O 1.19 -0.47 2.53
H 0.17 1.30 0.66
H 3.95 -1.48 -2.18
H -5.59 0.80 0.77

Rotational constants (GHz): 0.723, 0.152, 0.140

### O=S(=O)(c1c[nH]cn1)c1cccs1, C7H6N2O2S2

19
C7H6N2O2S2
O -0.58 -1.79 1.84
S 0.29 -0.74 1.41
H 3.09 -1.59 -2.39
C -2.03 0.65 0.81
C -0.70 0.66 1.12
H -1.65 3.97 0.58
C 0.99 -1.73 -2.19
C 2.25 -1.09 -0.51
H 0.73 -2.06 -3.19
N 0.14 -1.53 -1.22
N 2.28 -1.49 -1.81
S -0.04 2.24 1.11
H -2.61 -0.26 0.76
H -3.55 2.18 0.32
H 3.13 -0.83 0.06
C -2.53 1.96 0.57
C -1.55 2.91 0.69
O 1.42 -0.33 2.20
C 0.93 -1.13 -0.16

Rotational constants (GHz): 1.110, 0.486, 0.453